Calculated bond dissociation enthalpies (gas phase, 298.15 K, from a machine-learned potential, ±2 kJ/mol)

**COC(=O)c1nc(OC(C)=O)c[nH]1**

bond: radicals formed | bond dissociation enthalpy (kJ/mol)
- C-H: COC(=O)c1nc(OC(C)=O)[c][nH]1 + [H] | 509.2
- C-C: CO[C]=O + CC(=O)Oc1c[nH][c]n1 | 472.1
- C-O: COC(=O)c1n[c]c[nH]1 + CC([O])=O | 441.5
- C-O: C[O] + CC(=O)Oc1c[nH]c([C]=O)n1 | 424.8
- C-H: [CH2]OC(=O)c1nc(OC(C)=O)c[nH]1 + [H] | 415.9
- C-H: [CH2]C(=O)Oc1c[nH]c(C(=O)OC)n1 + [H] | 410.5
- N-H: COC(=O)C1=NC(OC(C)=O)=C[N]1 + [H] | 409.3
- C-C: COC(=O)c1nc(O[C]=O)c[nH]1 + [CH3] | 398.8
- C-O: [CH3] + CC(=O)Oc1c[nH]c(C([O])=O)n1 | 377.0
- C-O: COC(=O)c1nc([O])c[nH]1 + C[C]=O | 305.9

**CC(=O)OC1CCN(CO)C(=O)C1**

- O-H: CC(=O)OC1CCN(C[O])C(=O)C1 + [H] | 449.1
- C-O: C[C]=O + [O]C1CCN(CO)C(=O)C1 | 426.6
- C-H: CC(=O)OC1[CH]CN(CO)C(=O)C1 + [H] | 421.6
- C-H: CC(=O)O[C]1CCN(CO)C(=O)C1 + [H] | 418.3
- C-H: [CH2]C(=O)OC1CCN(CO)C(=O)C1 + [H] | 412.1
- C-N: CC(=O)OC1CC[N]C(=O)C1 + [CH2]O | 401.1
- C-H: CC(=O)OC1[CH]C(=O)N(CO)CC1 + [H] | 400.5
- C-C: [CH3] + O=[C]OC1CCN(CO)C(=O)C1 | 396.9
- C-O: [CH2]N1CCC(OC(C)=O)CC1=O + [OH] | 389.3
- C-H: CC(=O)OC1CCN([CH]O)C(=O)C1 + [H] | 388.5
- C-H: CC(=O)OC1C[CH]N(CO)C(=O)C1 + [H] | 384.1
- C-O: CC([O])=O + O=C1C[CH]CCN1CO | 377.5